# Geometry, calculated (gas phase, Å, at the energy minimum)

26
C10H13F2N
H 2.39 -3.26 -1.34
H 1.16 2.07 1.04
F -1.67 -2.18 1.41
C 0.34 -0.16 -0.37
H 0.84 2.38 -1.38
H -0.77 3.04 -1.05
H 0.01 1.21 2.06
H -2.29 0.40 -0.93
H 2.42 -1.16 -2.68
H -0.45 2.74 1.34
H -2.23 0.26 0.82
C 1.81 -2.41 -1.04
H -2.45 1.84 0.08
C -0.42 1.14 -0.11
H 0.97 -3.31 0.72
H -0.56 1.71 -2.20
C 0.28 -1.30 0.45
C -0.21 2.13 -1.26
C -0.56 -1.43 1.68
C 1.02 -2.43 0.10
C 0.11 1.82 1.16
F 0.13 -2.10 2.65
C 1.82 -1.24 -1.79
N 1.12 -0.15 -1.47
H -0.90 -0.49 2.11
C -1.93 0.88 -0.02

Structure: CC(C)(C)c1ncccc1C(F)F